Tautomers, calculated (gas phase, 298.15 K, machine-learned potential, ±0.4 kcal/mol)

tautomer A: tautomer B, ΔH (A to B) (kcal/mol), ΔG (A to B) (kcal/mol)
C#CC(O)=CF: C#CC(=O)CF, -5.9, -6.7
C#CC(O)=C[N+](=O)[O-]: C#CC(=O)C[N+](=O)[O-], 2.1, 0.7
C#CC(=O)C=[N+]([O-])O: C#CC(=O)C[N+](=O)[O-], -2.0, -3.5
C#CC(O)=C=[N+]([O-])O: C#CC(=O)C[N+](=O)[O-], -44.2, -43.7